Bond lengths and angles (computed, isolated molecules, atoms numbered as in the SMILES, hydrogens last)

CC(=O)[C@@H](O)[C@H](Cl)c1c(/C=C\Nc2nnoc2NN)noc1O:

bond: length (Å)
C1-C2: 1.497
C2=O3: 1.211
C2-C4: 1.528
C4-O5: 1.403
C4-C6: 1.527
C6-Cl7: 1.815
C6-C8: 1.479
C8:C9: 1.430
C9-C10: 1.443
C10=C11: 1.355
C11-N12: 1.358
N12-C13: 1.384
C13:N14: 1.360
N14:N15: 1.262
N15:O16: 1.438
O16:C17: 1.331
C17-N18: 1.374
N18-N19: 1.416
C9:N20: 1.322
N20:O21: 1.406
O21:C22: 1.329
C22-O23: 1.312
C22:C8: 1.371
C17:C13: 1.368

angle: value (degrees)
C1-C2-O3: 123.4
C1-C2-C4: 118.6
O3-C2-C4: 118.0
C2-C4-O5: 108.2
C2-C4-C6: 111.7
O5-C4-C6: 112.5
C4-C6-Cl7: 108.4
C4-C6-C8: 115.7
Cl7-C6-C8: 111.7
C6-C8-C9: 125.5
C6-C8-C22: 131.2
C9-C8-C22: 103.1
C8-C9-C10: 127.1
C8-C9-N20: 111.1

C#CN1CC[C@@H](OC)C1:

bond: length (Å)
C1#C2: 1.209
C2-N3: 1.340
N3-C4: 1.468
C4-C5: 1.520
C5-C6: 1.521
C6-O7: 1.415
O7-C8: 1.410
C6-C9: 1.530
C9-N3: 1.471

angle: value (degrees)
C1-C2-N3: 179.3
C2-N3-C4: 118.7
C2-N3-C9: 118.7
C4-N3-C9: 110.9
N3-C4-C5: 102.0
C4-C5-C6: 102.6
C5-C6-O7: 106.9
C5-C6-C9: 103.1
O7-C6-C9: 111.8
C6-O7-C8: 113.0
C6-C9-N3: 104.2

C[C@@H]1C[C@@H](C(=O)CS(N)(=O)=O)C[C@@H]2CCCC[C@H]21:

bond: length (Å)
C1-C2: 1.523
C2-C3: 1.527
C3-C4: 1.538
C4-C5: 1.509
C5=O6: 1.214
C5-C7: 1.526
C7-S8: 1.786
S8-N9: 1.627
S8=O10: 1.425
S8=O11: 1.426
C4-C12: 1.524
C12-C13: 1.526
C13-C14: 1.526
C14-C15: 1.523
C15-C16: 1.523
C16-C17: 1.525
C17-C18: 1.528
C18-C2: 1.532
C18-C13: 1.533

angle: value (degrees)
C1-C2-C3: 108.9
C1-C2-C18: 113.4
C3-C2-C18: 110.2
C2-C3-C4: 113.0
C3-C4-C5: 110.3
C3-C4-C12: 110.9
C5-C4-C12: 113.1
C4-C5-O6: 124.0
C4-C5-C7: 116.5
O6-C5-C7: 119.5
C5-C7-S8: 111.7
C7-S8-N9: 106.5
C7-S8-O10: 107.4
C7-S8-O11: 105.8